# Calculated tautomers (isolated molecules, 298.15 K, ±0.02 eV)

tautomer A: tautomer B, ΔH (A to B) (eV), ΔG (A to B) (eV), B at equilibrium (%)
- OC=CNC(O)=NCCl: O=CCNC(=O)NCCl, -0.786, -0.843, >99
- O=CCNC(O)=NCCl: O=CCNC(=O)NCCl, -0.689, -0.707, >99
- O=C(NC=CO)NCCl: O=CCNC(=O)NCCl, -0.230, -0.259, >99
- OC=CN=C(O)NCCl: O=CCNC(=O)NCCl, -0.840, -0.857, >99
- C=C(O)OC1C=C(O)N(O)C1: CC(=O)OC1CC(=O)N(O)C1, -2.008, -2.051, >99
- CC(=O)OC1C=C(O)N(O)C1: CC(=O)OC1CC(=O)N(O)C1, -0.872, -0.915, >99
- C=C(O)OC1CC(=O)N(O)C1: CC(=O)OC1CC(=O)N(O)C1, -1.144, -1.172, >99
- C=C(O)c1nc(SC)cs1: CSc1csc(C(C)=O)n1, -0.420, -0.441, >99
- C=C(O)OC(Cc1ccc(N)cc1)SC: CSC(Cc1ccc(N)cc1)OC(C)=O, -1.176, -1.201, >99